## Tautomers (computed, gas phase, 298.15 K, ±1.7 kJ/mol)

{"tautomer_a": "COCNC(O)C(=N)S", "tautomer_b": "COCNC(=O)C(N)S", "delta_h_a_to_b_kj_per_mol": -76, "delta_g_a_to_b_kj_per_mol": -78}
{"tautomer_a": "COCNC(O)C(N)=S", "tautomer_b": "COCNC(=O)C(N)S", "delta_h_a_to_b_kj_per_mol": -37, "delta_g_a_to_b_kj_per_mol": -38}
{"tautomer_a": "COCNC(O)=C(N)S", "tautomer_b": "COCNC(=O)C(N)S", "delta_h_a_to_b_kj_per_mol": -78, "delta_g_a_to_b_kj_per_mol": -77}
{"tautomer_a": "COCN=C(O)C(N)S", "tautomer_b": "COCNC(=O)C(N)S", "delta_h_a_to_b_kj_per_mol": -59, "delta_g_a_to_b_kj_per_mol": -57}
{"tautomer_a": "CP(C)CNC(O)C=N", "tautomer_b": "CP(C)CNC(=O)CN", "delta_h_a_to_b_kj_per_mol": -101, "delta_g_a_to_b_kj_per_mol": -101}
{"tautomer_a": "CP(C)CNC(O)=CN", "tautomer_b": "CP(C)CNC(=O)CN", "delta_h_a_to_b_kj_per_mol": -112, "delta_g_a_to_b_kj_per_mol": -111}
{"tautomer_a": "CP(C)CN=C(O)CN", "tautomer_b": "CP(C)CNC(=O)CN", "delta_h_a_to_b_kj_per_mol": -58, "delta_g_a_to_b_kj_per_mol": -59}
{"tautomer_a": "CSC(=N)C(O)NCN", "tautomer_b": "CSC(N)C(=O)NCN", "delta_h_a_to_b_kj_per_mol": -74, "delta_g_a_to_b_kj_per_mol": -77}
{"tautomer_a": "CSC(N)C(O)=NCN", "tautomer_b": "CSC(N)C(=O)NCN", "delta_h_a_to_b_kj_per_mol": -59, "delta_g_a_to_b_kj_per_mol": -60}
{"tautomer_a": "CSC(N)=C(O)NCN", "tautomer_b": "CSC(N)C(=O)NCN", "delta_h_a_to_b_kj_per_mol": -81, "delta_g_a_to_b_kj_per_mol": -80}
{"tautomer_a": "CSC(N)C(O)=NCS", "tautomer_b": "CSC(N)C(=O)NCS", "delta_h_a_to_b_kj_per_mol": -65, "delta_g_a_to_b_kj_per_mol": -64}
{"tautomer_a": "CSC(=N)C(O)NCS", "tautomer_b": "CSC(N)C(=O)NCS", "delta_h_a_to_b_kj_per_mol": -82, "delta_g_a_to_b_kj_per_mol": -81}
{"tautomer_a": "CSC(N)=C(O)NCS", "tautomer_b": "CSC(N)C(=O)NCS", "delta_h_a_to_b_kj_per_mol": -74, "delta_g_a_to_b_kj_per_mol": -74}